Computed conformers (gas phase, atoms numbered as in the SMILES, hydrogens last, ±0.1 kcal/mol)

CC(C)(C)/C=C\COO

| conformer | shape | ΔE (kcal/mol) |
| --- | --- | --- |
| 1 | C1-C2-C5-C6 59°; C5-C6-C7-O8 127°; C6-C7-O8-O9 -73°; C7-O8-O9-H23 90° | 0.00 |
| 2 | C1-C2-C5-C6 -150°; C5-C6-C7-O8 -57°; C6-C7-O8-O9 -64°; C7-O8-O9-H23 86° | 0.21 |
| 3 | C1-C2-C5-C6 -177°; C5-C6-C7-O8 -130°; C6-C7-O8-O9 -173°; C7-O8-O9-H23 -118° | 0.79 |
| 4 | C1-C2-C5-C6 -134°; C5-C6-C7-O8 -77°; C6-C7-O8-O9 -173°; C7-O8-O9-H23 -111° | 0.80 |
| 5 | C1-C2-C5-C6 176°; C5-C6-C7-O8 133°; C6-C7-O8-O9 178°; C7-O8-O9-H23 -119° | 0.89 |

CC(C)/C=C/COO

| conformer | shape | ΔE (kcal/mol) |
| --- | --- | --- |
| 1 | C1-C2-C4-C5 121°; C4-C5-C6-O7 115°; C5-C6-O7-O8 -72°; C6-O7-O8-H20 88° | 0.00 |
| 2 | C1-C2-C4-C5 -1°; C4-C5-C6-O7 113°; C5-C6-O7-O8 -72°; C6-O7-O8-H20 87° | 0.22 |
| 3 | C1-C2-C4-C5 121°; C4-C5-C6-O7 119°; C5-C6-O7-O8 172°; C6-O7-O8-H20 120° | 0.74 |
| 4 | C1-C2-C4-C5 122°; C4-C5-C6-O7 115°; C5-C6-O7-O8 70°; C6-O7-O8-H20 -115° | 1.01 |
| 5 | C1-C2-C4-C5 120°; C4-C5-C6-O7 -118°; C5-C6-O7-O8 -178°; C6-O7-O8-H20 113° | 1.15 |

CC/C=C/COO

| conformer | shape | ΔE (kcal/mol) |
| --- | --- | --- |
| 1 | C1-C2-C3-C4 121°; C3-C4-C5-O6 115°; C4-C5-O6-O7 -72°; C5-O6-O7-H17 89° | 0.00 |
| 2 | C1-C2-C3-C4 -116°; C3-C4-C5-O6 114°; C4-C5-O6-O7 -72°; C5-O6-O7-H17 87° | 0.02 |
| 3 | C1-C2-C3-C4 121°; C3-C4-C5-O6 119°; C4-C5-O6-O7 173°; C5-O6-O7-H17 120° | 0.75 |
| 4 | C1-C2-C3-C4 -122°; C3-C4-C5-O6 -118°; C4-C5-O6-O7 -177°; C5-O6-O7-H17 116° | 0.90 |
| 5 | C1-C2-C3-C4 3°; C3-C4-C5-O6 119°; C4-C5-O6-O7 177°; C5-O6-O7-H17 -115° | 0.96 |